Calculated enthalpies of isomers of C10H14ClN5O3S (isolated molecules, 298.15 K, machine-learned potential, ±1.3 kJ/mol)

isomer: enthalpy above the lowest of these (kJ/mol)
NS(=O)(=O)/C(Cl)=C/[C@H]1CCN[C@H]1NC(=O)c1cc[nH]n1: 0
NS(=O)(=O)/C(Cl)=C\[C@H]1CCN[C@H]1NC(=O)c1cc[nH]n1: 4
NS(=O)(=O)/C(Cl)=C/[C@H]1CCN[C@@H]1NC(=O)c1cc[nH]n1: 17
NS(=O)(=O)/C(Cl)=C\[C@H]1CCN[C@@H]1NC(=O)c1cc[nH]n1: 20